**Calculated bonds broken and formed (isolated molecules, 298.15 K, bond dissociation enthalpies in kJ/mol, ±2 kJ/mol)**

CC#CC(O)(C#N)CS + water, O -> CC#CO + N#CC(O)CS
Broken: C-C in CC#CC(O)(C#N)CS 450.5, O-H in water, O 496.4
Formed: C-O in CC#CO 504.0, C-H in N#CC(O)CS 364.0
ΔH = 946.9 - 868.0 = 78.9 kJ/mol

CC(=O)NC(C)(O)C#N + hydrogen, [H][H] -> acetamide, CC(N)=O + CC(O)C#N
Broken: N-C in CC(=O)NC(C)(O)C#N 357.6, H-H in hydrogen, [H][H] 435.4
Formed: N-H in acetamide, CC(N)=O 466.9, C-H in CC(O)C#N 356.6
ΔH = 793.0 - 823.5 = -30.5 kJ/mol

CC(O)(C#N)C#N + ammonia, N -> hydroxylamine, NO + CC(C#N)C#N
Broken: O-C in CC(O)(C#N)C#N 321.5, N-H in ammonia, N 448.6
Formed: O-N in hydroxylamine, NO 265.9, C-H in CC(C#N)C#N 356.2
ΔH = 770.1 - 622.1 = 148.0 kJ/mol

CC(O)(C#N)C1CC1 + hydrogen chloride, Cl -> CC(O)(C#N)C1CC1Cl + hydrogen, [H][H]
Broken: C-H in CC(O)(C#N)C1CC1 456.9, Cl-H in hydrogen chloride, Cl 431.1
Formed: C-Cl in CC(O)(C#N)C1CC1Cl 380.7, H-H in hydrogen, [H][H] 435.4
ΔH = 888.0 - 816.1 = 71.9 kJ/mol